# Computed geometry of CC(=O)[C@@H]1CCCN[C@@](/C(C)=N\c2conn2)([Si](C)(C)C)NC1, C15H27N5O2Si (isolated molecules, Å, at the energy minimum)

50
CC(=O)[C@@H]1CCCN[C@@](/C(C)=N\c2conn2)([Si](C)(C)C)NC1
O -3.8888 -0.8304 -0.6225
H -5.6404 0.9345 -0.4870
C 0.9234 0.0985 -1.6578
N 1.9012 0.8637 -1.9839
C -1.4794 2.1888 0.3431
H 0.0569 -3.4831 -0.8690
C -3.8103 0.0755 0.1807
H -5.2109 1.3608 1.1922
C 0.0446 2.0860 0.4064
H 2.8485 -0.8331 2.1332
C 0.1927 -0.5192 -2.8178
H -3.0178 2.1345 1.8581
H 0.4592 2.4750 -0.5324
H 3.4903 -3.0487 -0.5740
H -1.8370 1.7705 -0.5973
H 1.2954 -1.4383 2.7234
H 2.6106 -2.5630 2.3710
N -0.9818 -0.6306 -0.3475
H -0.9315 -0.9610 1.7411
H -1.7208 3.2544 0.3298
H 1.0664 -4.2443 0.3500
H 2.6700 -2.2314 -1.9001
N 4.1644 1.8335 0.5206
H -1.4936 1.4486 2.3668
C -1.6492 -0.9324 0.9202
N 0.5417 0.7559 0.7421
C 2.9902 -2.1214 -0.8627
H -2.1303 -1.9077 0.8515
O 4.2796 2.9169 -0.3858
H -0.8457 -0.1904 -2.8333
C 0.4581 -3.3622 0.1393
H -1.1505 -1.3802 -0.9992
H -0.3775 -3.3590 0.8371
C -2.1860 1.5126 1.5251
C -4.8279 1.1900 0.1859
H 0.4001 2.7402 1.2052
H 1.4605 0.8068 1.1478
H -3.2287 -0.2284 2.1630
C -2.7202 0.1020 1.2461
H 3.3968 3.3530 -2.2022
H -4.3610 2.1187 -0.1439
C 0.4550 -0.2912 -0.2553
C 3.4402 2.6568 -1.3864
C 2.7848 1.4921 -1.1309
N 3.3005 1.0352 0.0716
H 0.6881 -0.2400 -3.7419
Si 1.5391 -1.8410 0.2830
H 3.7206 -1.3164 -0.8156
H 0.1868 -1.6090 -2.7322
C 2.1234 -1.6420 2.0444

Rotational constants (GHz): 0.375, 0.185, 0.156